Geometry (computed, gas phase, Å, at the energy minimum):

C#C[C@H]1S[C@H](O)N[C@@]2(CC)CNCC[C@H]2[C@H]1P(C)C, C14H25N2OPS:

Rotational constants (GHz): 0.379, 0.309, 0.249

44
C#C[C@H]1S[C@H](O)N[C@@]2(CC)CNCC[C@H]2[C@H]1P(C)C
H -0.6826 2.5501 1.5190
C 1.9816 0.4887 -2.3177
C -2.4573 3.1012 -0.2006
P -2.2672 1.3229 -0.6290
H 1.2082 -2.1058 -1.9472
H 2.2750 1.0820 -0.2659
H 2.8373 -1.0740 1.2090
H 2.7003 1.2207 -2.6839
C -0.7555 -2.8989 -0.3478
C -1.4849 0.8738 2.4174
H 0.9879 0.9125 -2.4553
H -3.0613 -0.0178 3.7823
C -0.5524 0.9926 0.0728
C 1.3419 -0.8558 -0.1751
H 0.1302 1.6530 -0.4709
C 2.2716 0.1652 -0.8554
C -2.3213 0.4042 3.1483
H 1.9849 -0.2417 4.1364
C -1.8147 1.5502 -2.3993
H 0.3294 -0.7604 2.5813
H -1.0137 2.2798 -2.5320
H 2.5218 -2.5293 -0.8516
H -1.0732 -2.8387 -1.3937
H -2.6991 1.8999 -2.9324
H 3.2859 -0.2425 -0.7856
H -0.3448 -0.5276 -1.3432
S 1.1853 1.4127 2.2512
N 1.8253 -1.1210 1.1931
H -3.2772 3.5010 -0.7971
H 2.0587 -0.3903 -2.9555
C -0.4899 1.4763 1.5323
H 0.9455 -3.4118 0.6240
N 0.6528 -3.2764 -0.3376
H -1.3333 -3.6975 0.1174
C -1.0406 -1.5666 0.3415
H -2.7272 3.2172 0.8476
H -0.8684 -1.6761 1.4110
H -1.5574 3.6819 -0.4147
C 1.3396 -0.4332 2.3360
H -2.0919 -1.3000 0.2200
C 1.4751 -2.2194 -0.8943
C -0.1567 -0.4670 -0.2637
H -1.5166 0.6039 -2.8486
O 2.2488 -0.7381 3.3576

[SiH3][C@H]1C[C@H]1/C=C\S, C5H10SSi:

Rotational constants (GHz): 2.636, 1.114, 0.942

17
[SiH3][C@H]1C[C@H]1/C=C\S
S -1.4960 2.4010 -1.0814
H 1.0675 0.1747 -2.2985
C -0.0319 1.1419 0.8989
H 1.7380 -2.0984 -1.9250
H -1.7450 1.0942 -1.2235
C -0.7426 -0.1468 0.7297
C -0.1316 -1.4173 1.2187
H 2.3743 -0.3946 -0.3577
H 0.8504 -1.3483 1.6670
H -0.7799 -2.1604 1.6568
C -0.2324 -1.1825 -0.2743
H -1.0124 -1.7491 -0.7692
H 0.7521 1.2029 1.6437
C -0.3087 2.2463 0.1947
H 0.2196 3.1701 0.3845
Si 1.3009 -0.8517 -1.2630
H -1.8222 -0.0819 0.7986

[SiH3][C@H]1C[C@@H]1/C=C\S, C5H10SSi:

Rotational constants (GHz): 2.618, 1.103, 0.813

17
[SiH3][C@H]1C[C@@H]1/C=C\S
S -0.1387 -2.1040 2.0668
H -1.3338 1.8943 -0.8316
C -0.6360 -0.1660 -0.4792
H 0.3063 1.2717 0.8890
H -0.3146 -1.0023 -1.0920
H -0.2663 1.2400 -2.1555
H 2.8547 -0.4750 0.3004
Si 2.2050 0.4969 -0.6063
H 3.0095 1.7343 -0.6219
H 2.1708 -0.0787 -1.9678
H 0.6890 -1.5675 1.1638
C 0.4624 0.8182 -0.0825
C -1.7210 -0.4713 0.4843
C -1.5867 -1.2730 1.5467
C -0.5779 1.1793 -1.1226
H -2.4280 -1.4681 2.1975
H -2.6947 -0.0288 0.3109

CC(=O)C(=O)/C=C/[C@H]1C[C@@H](F)[C@@H]1C#N, C10H10FNO2:

Rotational constants (GHz): 1.425, 0.261, 0.241

24
CC(=O)C(=O)/C=C/[C@H]1C[C@@H](F)[C@@H]1C#N
C 0.5143 -0.6283 2.1322
C -0.0288 0.1777 1.0196
C -0.8248 -0.1869 -2.5805
H -0.8470 1.4489 -1.1318
H 1.7030 -1.0780 4.6413
O 1.2610 -1.5755 1.9886
H 0.2770 -2.0805 4.5470
H -0.3480 -1.1643 -2.6533
H -0.6921 0.9929 1.2712
C -0.1781 0.6412 -1.4251
N -3.4257 -0.3796 -2.6161
C 0.3047 -0.1084 -0.2429
H 0.9771 -0.9431 -0.4222
F 0.3551 0.2229 -4.7034
H 1.7110 0.4466 -2.5095
C 0.6149 -1.0526 4.6725
O -0.6146 0.7598 3.6972
C -2.2705 -0.3190 -2.6075
C 0.0946 -0.2100 3.5501
H -0.7895 1.6130 -3.8308
H 0.2660 -0.6485 5.6166
C -0.1412 0.7823 -3.5573
C 0.8659 1.1325 -2.4645
H 1.2159 2.1568 -2.3913